# Isomers, calculated (isolated molecules, 298.15 K, ±1 kJ/mol)

## C8H15NO2

| isomer | ΔH relative to the lowest isomer listed (kJ/mol) |
| --- | --- |
| CC(C)(C)[C@H]1C[C@H](N)C(=O)O1 | 4.3 |
| CC(C)(C)[C@H]1C[C@@H](N)C(=O)O1 | 0.0 |

## C16H24F2Si

| isomer | ΔH relative to the lowest isomer listed (kJ/mol) |
| --- | --- |
| CC[C@H]1C[C@@H](C(F)F)Cc2cc([Si](C)(C)C)ccc21 | 2.1 |
| CC[C@H]1C[C@H](C(F)F)Cc2cc([Si](C)(C)C)ccc21 | 0.0 |